Conformers of C=CCC(O)(O)[Si](C)(C)C, computed (gas phase, atoms numbered as in the SMILES, hydrogens last, machine-learned potential, ±0.004 eV):

conformer: shape | energy above the lowest (eV)
1: C1-C2-C3-C4 -104°; C2-C3-C4-O5 -62°; C3-C4-O5-H16 172°; C3-C4-O6-H17 -44°; C3-C4-Si7-C8 55° | 0.000
2: C1-C2-C3-C4 -128°; C2-C3-C4-O5 -179°; C3-C4-O5-H16 -179°; C3-C4-O6-H17 -59°; C3-C4-Si7-C8 45° | 0.049
3: C1-C2-C3-C4 102°; C2-C3-C4-O5 63°; C3-C4-O5-H16 -74°; C3-C4-O6-H17 35°; C3-C4-Si7-C8 178° | 0.097
4: C1-C2-C3-C4 -115°; C2-C3-C4-O5 180°; C3-C4-O5-H16 -177°; C3-C4-O6-H17 50°; C3-C4-Si7-C8 -161° | 0.107
5: C1-C2-C3-C4 43°; C2-C3-C4-O5 46°; C3-C4-O5-H16 -47°; C3-C4-O6-H17 175°; C3-C4-Si7-C8 -70° | 0.123